Enthalpies of isomers (calculated, isolated molecules, 298.15 K)

**C7H12O2S (±0.009 eV)**

isomer: relative enthalpy (eV)
- CC(=O)[C@@H]1CO[C@@H](C)SC1: 0.000
- CC(=O)[C@@H]1CO[C@H](C)SC1: 0.135

**C7H15N (±0.016 eV)**

- CCC/C=C/CCN: 0.584
- CCC/C=C/N(C)C: 0.889
- CC[C@@H]1CCN(C)C1: 0.342
- C=CCC[C@@H](C)CN: 0.670
- CC[C@@H]1CC[C@H](C)N1: 0.000

**C8H9NO2 (±0.009 eV)**

- CO[C@@H]1O[C@H]1c1ccncc1: 0.000
- CO[C@@H]1O[C@@H]1c1ccncc1: 0.037

**C15H21N2O2P (±0.013 eV)**

- CCC[C@@H](C)[P@](CC(=O)OC)c1ccc2[nH]cnc2c1: 0.000
- CCC[C@@H](C)[P@@](CC(=O)OC)c1ccc2[nH]cnc2c1: 0.096

**C11H9NO4 (±0.03 eV)**

- COC(=O)C=C=Cc1ccc([N+](=O)[O-])cc1: 5.324
- CC(=O)OOC(=O)Cc1ccc(C#N)cc1: 3.347
- CC(=O)Oc1cccc2cc(C(=O)O)[nH]c12: 0.196
- O=C[C@@H]1C(=O)NC(=O)[C@H]1Oc1ccccc1: 1.279
- CC(=O)Nc1ccc2cc(C(=O)O)oc2c1: 0.527
- O=C(O)/C=C/C=C/c1ccc([N+](=O)[O-])cc1: 4.144
- C#C[C@@H](O)C(=O)Cc1ccc([N+](=O)[O-])cc1: 6.018
- COC(=O)c1cccc2cc(C(=O)O)[nH]c12: 0.000
- COC(=O)c1c[nH]c2cc(C(=O)O)ccc12: 0.115
- N#Cc1ccc(CC(=O)OC(=O)CO)cc1: 1.333
- O=C(O)C1=C[C@@H](c2ccc([N+](=O)[O-])cc2)C1: 4.787
- C#CCC(=O)[C@@H](O)c1ccc([N+](=O)[O-])cc1: 5.897

**C12H17NO (±0.01 eV)**

- O[C@@H](c1ccccc1)[C@H]1CCCNC1: 0.015
- O[C@@H](c1ccccc1)[C@@H]1CCCNC1: 0.000

**C11H12FNO (±0.01 eV)**

- Nc1ccc([C@@H]2CC[C@H](F)C2=O)cc1: 0.000
- Nc1ccc([C@@H]2CC[C@@H](F)C2=O)cc1: 0.011

**C11H22NP (±0.02 eV)**

- CP(C)[C@@H]1CCC[C@@H]2CCCN[C@@H]21: 0.096
- C=C[C@@H](N/C=C\P(C)C)C(C)(C)C: 1.338
- CP(C)[C@@H]1C[C@@H]2CC[C@@H](N)C[C@H]2C1: 0.000